# Heats of reaction (computed, gas phase, 298.15 K, ±0.6 kcal/mol)

reaction: type | heat of reaction (kcal/mol)
N#CC1CCCC(CO)O1 -> C=C1CCCC(C#N)O1 + water, O: loss of water | 8.9
N#CC1CCCC(Cc2ccccc2)O1 + methane, C -> CC1CCCC(C#N)O1 + toluene, Cc1ccccc1: exchange of groups with methane | 2.5
N#CC1CCCC(Cl)O1 -> N#CC1CCC=CO1 + hydrogen chloride, Cl: loss of hydrogen chloride | 14.4
N#CC1CCCC(O)O1 -> N#CC1CCC=CO1 + water, O: loss of water | 14.5
N#CC1CCCC(S)O1 + methane, C -> hydrogen cyanide, C#N + CC1CCCC(S)O1: exchange of groups with methane | 3.7
N#CC1CCCCO1 + methane, C -> hydrogen cyanide, C#N + CC1CCCCO1: exchange of groups with methane | 4.9
NC(=O)C1CCCC(C=O)O1 + hydroxylamine, NO -> NC(=O)C1CCCC(C=NO)O1 + water, O: oxime formation | -13.7
NC(=O)C1CCCC(CO)O1 + chlorine, ClCl -> NC(=O)C1OC(CO)CCC1Cl + hydrogen chloride, Cl: chlorination of a saturated carbon | -30.0
NC(=O)C1CCCC(Cc2ccccc2)O1 + methane, C -> CC1CCCC(C(N)=O)O1 + toluene, Cc1ccccc1: exchange of groups with methane | 3.3
NC(=O)C1CCCC(Cl)O1 + methane, C -> CC1CCCC(Cl)O1 + formamide, NC=O: exchange of groups with methane | 7.5
NC(=O)C1CCCC(N)O1 + water, O -> ammonia, N + NC1CCCC(C(=O)O)O1: hydrolysis of the C(=O)-N bond | 3.9
NC(=O)C1CCCC(c2ccccc2)O1 + chlorine, ClCl -> NC(=O)C1CCCC(c2ccc(Cl)cc2)O1 + hydrogen chloride, Cl: chlorination of the aromatic ring | -29.3